Geometry (calculated, isolated molecules, Å, at the energy minimum)

42
C13H19N3O4S3
O 1.288 3.466 0.374
H -0.340 3.046 3.198
H 0.292 5.142 -0.310
N 1.127 0.247 -0.346
C -1.552 -0.837 -1.428
H -0.648 -2.775 1.387
H 0.240 -2.135 -2.979
C 0.385 -2.030 -0.294
C -0.121 -1.853 1.144
N -0.390 -2.762 -2.493
S 1.181 -3.662 -0.476
N -0.792 1.761 1.615
C -0.578 -5.139 -1.865
H -1.825 4.099 1.182
H 2.868 -0.109 -2.236
H 1.763 3.855 2.360
H 0.711 -1.748 1.840
O 1.976 1.193 -0.897
S -2.333 -0.351 0.135
H -1.442 1.791 0.846
C -1.074 -0.674 1.413
H -1.694 -0.993 2.256
S 2.598 -1.384 -1.919
C 1.344 -0.944 -0.762
C 0.060 4.145 0.060
O -1.781 -5.111 -1.891
H 1.697 2.033 -0.475
H 1.077 -4.208 -2.872
H -0.027 -6.059 -1.597
C -0.753 4.170 1.355
O 0.508 0.386 2.846
H -0.556 5.082 1.915
C -0.348 0.545 1.990
C -0.835 -2.153 -1.252
H 1.814 2.145 1.860
C 0.318 -3.950 -2.134
H -2.386 -0.963 -2.116
H -1.526 -2.855 -0.782
H -0.442 3.585 -0.730
C 1.279 3.083 1.757
H -0.890 -0.058 -1.801
C -0.193 2.978 2.121
SMILES: O=C[C@H]1N[C@@H]2CS[C@H](C(=O)N[C@@H]3CCOC3)C[C@@]2(/C(S)=N/O)S1

19
C11H6N2
H 0.284 -1.103 1.108
H 1.174 0.025 -2.405
C -0.145 -0.165 0.783
C 1.737 -3.904 -1.060
H -1.695 3.179 -0.387
H -1.210 0.162 2.615
N -3.104 3.075 2.793
H -0.198 1.914 -1.895
C -1.258 2.245 -0.066
C -2.406 2.483 2.084
C -0.418 1.532 -0.908
C -0.982 0.540 1.629
C 0.148 0.325 -0.494
C 1.037 -0.397 -1.415
C -1.541 1.750 1.207
C 1.669 -1.507 -1.129
C 2.310 -2.612 -0.829
H 3.303 -2.581 -0.398
N 1.296 -4.961 -1.233
SMILES: N#CC=C=Cc1ccc(C#N)cc1

29
C8H17NO3
H 1.649 0.020 2.764
C 1.211 -0.447 1.882
H 0.200 -0.766 2.137
C 1.214 0.549 0.723
O 0.728 -2.454 -0.639
H 0.977 2.310 1.940
C 0.448 1.811 1.128
O -3.503 0.345 -0.297
H 3.096 1.421 1.284
H 1.799 -1.334 1.646
H -4.394 0.161 -0.001
C 2.653 0.953 0.405
H -1.272 0.194 0.359
H -3.688 -0.690 -2.093
H -0.560 1.602 1.488
H -0.099 -2.175 -0.194
C -3.087 -0.690 -1.182
C -1.645 -0.413 -1.524
H -1.577 0.552 -2.040
N -0.839 -0.429 -0.308
H 0.648 0.684 -1.345
H 3.263 0.099 0.122
H 0.376 2.509 0.293
C 1.301 -1.305 -1.020
H -3.172 -1.666 -0.699
C 0.553 -0.056 -0.542
O 2.315 -1.274 -1.662
H 2.685 1.672 -0.415
H -1.281 -1.183 -2.208
SMILES: CC(C)(C)[C@H](NCCO)C(=O)O

27
C6H15BNO3P
H 2.692 0.083 -0.938
B -1.333 -3.039 1.548
H -2.129 -4.663 2.222
H 2.965 2.576 -0.381
P 0.990 1.736 -1.583
C 2.320 2.937 -1.184
H 0.514 -2.681 1.695
H 1.884 3.892 -0.891
C -2.023 1.022 -0.180
H 2.927 3.105 -2.072
N -0.717 0.522 0.204
O -2.401 -3.860 1.773
H 1.175 1.133 0.796
H -2.475 1.601 0.628
H -2.487 -1.182 1.284
H -1.905 1.666 -1.050
O -0.096 -3.401 1.946
H -2.687 0.208 -0.448
C 0.372 1.484 0.150
C -0.475 -0.727 0.667
C -1.646 -1.676 0.795
H 2.539 0.259 -2.704
O 0.674 -1.071 0.966
H 0.006 2.443 0.525
C 1.992 0.211 -1.763
H -2.008 -1.923 -0.208
H 1.335 -0.656 -1.796
SMILES: CN(CP(C)C)C(=O)CB(O)O

16
C8H7Br
H -1.960 -2.235 0.254
C -0.890 -0.504 -0.407
C 0.229 0.326 -0.257
C 1.152 -0.030 0.731
C -0.590 2.208 -1.650
C 0.970 -1.141 1.546
H 1.432 1.818 -1.294
H -1.601 -0.274 -1.188
Br 2.700 1.021 1.029
C 0.412 1.507 -1.112
H 1.704 -1.373 2.303
C -1.088 -1.614 0.398
H -1.626 1.964 -1.461
H -0.299 -2.800 2.011
C -0.156 -1.934 1.380
H -0.388 3.060 -2.283
SMILES: C=Cc1ccccc1Br

45
C13H23N5O2S2
C 1.373 1.648 -1.299
H 2.041 3.666 -1.595
H 1.531 0.170 -2.840
N -0.078 -1.031 2.003
C 0.226 -3.200 -1.173
H 3.374 2.315 -3.081
C 0.377 -0.711 -1.274
C 0.265 -2.001 -2.088
C 0.703 -4.533 0.509
N 2.473 2.680 -3.360
H -0.482 2.289 -0.399
O -0.822 -2.011 -2.988
H -1.064 -0.070 3.813
H 1.517 0.579 1.109
H -2.574 1.577 0.276
S -0.813 -4.532 -1.509
H 0.645 3.231 -2.558
N -1.751 0.614 1.937
H -0.803 -1.737 2.058
H 0.549 1.682 2.043
C -0.228 -5.314 -0.105
O -2.098 1.368 5.353
S -1.209 -0.442 -0.425
C 0.567 1.119 1.106
H 1.134 -0.910 -0.514
C 1.612 2.866 -2.200
H 0.700 -1.462 1.517
N 0.956 -3.328 -0.102
C 0.543 2.084 -0.086
C 0.783 0.496 -2.112
H -3.431 1.816 1.812
H -1.629 -1.869 -2.479
C -2.455 1.742 1.341
H 2.352 1.321 -0.922
C -1.658 0.684 3.316
C -0.571 0.086 1.242
N -2.280 1.596 3.965
H 1.154 -2.082 -2.717
H 0.955 3.036 0.257
H -1.932 2.686 1.516
H -2.589 2.095 5.737
H 2.073 2.018 -4.010
H -0.586 -6.284 0.195
H 1.232 -4.788 1.413
H -0.084 0.843 -2.680
SMILES: CN(/C=N/O)[C@]1(N)CC[C@H](CN)C[C@H]([C@H](O)c2nccs2)S1